Computed conformers (gas phase, atoms numbered as in the SMILES, hydrogens last, from a machine-learned potential, ±0.4 kJ/mol)

**CCCC[P@@](C)c1c(O[C@@H](O)CN)nnn1C#CC(F)(F)F**

{"conformer": "1", "shape": "C1-C2-C3-C4 64°; C2-C3-C4-P5 177°; C3-C4-P5-C6 -169°; C4-P5-C7-C8 -42°; C7-C8-O9-C10 169°; hydrogen bond O11-H···N14 2.18 Å", "relative_energy_kj_per_mol": 0.00}
{"conformer": "2", "shape": "C1-C2-C3-C4 -179°; C2-C3-C4-P5 178°; C3-C4-P5-C6 74°; C4-P5-C7-C8 -51°; C7-C8-O9-C10 171°; hydrogen bond O11-H···N14 2.17 Å", "relative_energy_kj_per_mol": 0.70}
{"conformer": "3", "shape": "C1-C2-C3-C4 63°; C2-C3-C4-P5 62°; C3-C4-P5-C6 166°; C4-P5-C7-C8 121°; C7-C8-O9-C10 172°; hydrogen bond O11-H···N14 2.16 Å", "relative_energy_kj_per_mol": 4.32}
{"conformer": "4", "shape": "C1-C2-C3-C4 -63°; C2-C3-C4-P5 -63°; C3-C4-P5-C6 96°; C4-P5-C7-C8 -50°; C7-C8-O9-C10 -175°; hydrogen bond O11-H···N13 2.08 Å", "relative_energy_kj_per_mol": 8.88}
{"conformer": "5", "shape": "C1-C2-C3-C4 62°; C2-C3-C4-P5 62°; C3-C4-P5-C6 168°; C4-P5-C7-C8 121°; C7-C8-O9-C10 145°; hydrogen bond O11-H···N13 2.12 Å", "relative_energy_kj_per_mol": 9.62}

**Oc1cc(C(F)F)ncn1**

{"conformer": "1", "shape": "H11-O1-C2-C3 -180°; C3-C4-C5-F6 59°", "relative_energy_kj_per_mol": 0.00}
{"conformer": "2", "shape": "H11-O1-C2-C3 0°; C3-C4-C5-F6 59°", "relative_energy_kj_per_mol": 18.78}

**O=C(O)N1[C@@H](C(F)F)C[C@@H]2CCC[C@H]21**

{"conformer": "1", "shape": "O1-C2-O3-H15 -1°; O1-C2-N4-C5 -16°; N4-C5-C6-F7 -175°", "relative_energy_kj_per_mol": 0.00}
{"conformer": "2", "shape": "O1-C2-O3-H15 -1°; O1-C2-N4-C5 -14°; N4-C5-C6-F7 64°", "relative_energy_kj_per_mol": 14.82}
{"conformer": "3", "shape": "O1-C2-O3-H15 -175°; O1-C2-N4-C5 -14°; N4-C5-C6-F7 68°", "relative_energy_kj_per_mol": 22.60}
{"conformer": "4", "shape": "O1-C2-O3-H15 163°; O1-C2-N4-C5 144°; N4-C5-C6-F7 -63°", "relative_energy_kj_per_mol": 24.18}

**O=C(O)N1[C@@H](C(F)F)C[C@H]2CCC[C@@H]21**

{"conformer": "1", "shape": "O1-C2-O3-H15 0°; O1-C2-N4-C5 4°; N4-C5-C6-F7 58°", "relative_energy_kj_per_mol": 0.00}
{"conformer": "2", "shape": "O1-C2-O3-H15 0°; O1-C2-N4-C5 -178°; N4-C5-C6-F7 176°", "relative_energy_kj_per_mol": 4.89}
{"conformer": "3", "shape": "O1-C2-O3-H15 3°; O1-C2-N4-C5 178°; N4-C5-C6-F7 -63°", "relative_energy_kj_per_mol": 17.30}
{"conformer": "4", "shape": "O1-C2-O3-H15 180°; O1-C2-N4-C5 4°; N4-C5-C6-F7 59°", "relative_energy_kj_per_mol": 23.88}

**CN(CCc1ccccc1)[N+](=O)[O-]**

{"conformer": "1", "shape": "C1-N2-C3-C4 91°; N2-C3-C4-C5 -50°; C3-C4-C5-C6 96°; C1-N2-N11-O12 10°", "relative_energy_kj_per_mol": 0.00}
{"conformer": "2", "shape": "C1-N2-C3-C4 72°; N2-C3-C4-C5 179°; C3-C4-C5-C6 -84°; C1-N2-N11-O12 17°", "relative_energy_kj_per_mol": 3.66}
{"conformer": "3", "shape": "C1-N2-C3-C4 59°; N2-C3-C4-C5 61°; C3-C4-C5-C6 74°; C1-N2-N11-O12 -172°", "relative_energy_kj_per_mol": 8.63}

**CN(C)C1COCOC1**

{"conformer": "1", "shape": "C1-N2-C4-C5 60°; N2 on C4 equatorial", "relative_energy_kj_per_mol": 0.00}
{"conformer": "2", "shape": "C1-N2-C4-C5 74°; N2 on C4 equatorial", "relative_energy_kj_per_mol": 4.51}
{"conformer": "3", "shape": "C1-N2-C4-C5 -46°", "relative_energy_kj_per_mol": 17.23}
{"conformer": "4", "shape": "C1-N2-C4-C5 71°", "relative_energy_kj_per_mol": 20.32}
{"conformer": "5", "shape": "C1-N2-C4-C5 179°", "relative_energy_kj_per_mol": 24.70}